**Conformers of OC[P@@H]C1CC1 (computed, isolated molecules, atoms numbered as in the SMILES, hydrogens last, ±0.4 kJ/mol)**

{"conformer": "1", "shape": "H7-O1-C2-P3 -58°; O1-C2-P3-C4 -49°; C2-P3-C4-C5 -101°", "energy_above_the_lowest_kj_per_mol": 0.00}
{"conformer": "2", "shape": "H7-O1-C2-P3 62°; O1-C2-P3-C4 -49°; C2-P3-C4-C5 -85°", "energy_above_the_lowest_kj_per_mol": 1.47}
{"conformer": "3", "shape": "H7-O1-C2-P3 178°; O1-C2-P3-C4 -52°; C2-P3-C4-C5 -96°", "energy_above_the_lowest_kj_per_mol": 1.93}
{"conformer": "4", "shape": "H7-O1-C2-P3 46°; O1-C2-P3-C4 -49°; C2-P3-C4-C5 146°", "energy_above_the_lowest_kj_per_mol": 2.70}
{"conformer": "5", "shape": "H7-O1-C2-P3 -55°; O1-C2-P3-C4 -178°; C2-P3-C4-C5 -94°", "energy_above_the_lowest_kj_per_mol": 5.46}